**Bond lengths and angles of CO/C(C)=N/CC1CC1 (computed, isolated molecules, atoms numbered as in the SMILES, hydrogens last)**

bond: length (Å)
- C1-O2: 1.425
- O2-C3: 1.350
- C3-C4: 1.497
- C3=N5: 1.266
- N5-C6: 1.452
- C6-C7: 1.508
- C7-C8: 1.499
- C8-C9: 1.506
- C9-C7: 1.499
- C1-H10: 1.085
- C1-H11: 1.088
- C1-H12: 1.088
- C4-H13: 1.089
- C4-H14: 1.085
- C4-H15: 1.089
- C6-H16: 1.096
- C6-H17: 1.096
- C7-H18: 1.082
- C8-H19: 1.079
- C8-H20: 1.079
- C9-H21: 1.079
- C9-H22: 1.079

angle: value (degrees)
- C1-O2-C3: 115.2
- O2-C3-C4: 111.6
- O2-C3-N5: 120.9
- C4-C3-N5: 127.5
- C3-N5-C6: 117.6
- N5-C6-C7: 111.2
- C6-C7-C8: 120.4
- C6-C7-C9: 120.3
- C8-C7-C9: 60.3
- C7-C8-C9: 59.8
- C8-C9-C7: 59.8